# Vibrations (computed, gas phase, harmonic)

## CN(c1nc[nH]n1)[C@H](O)SCS(C)(=O)=O, C6H12N4O3S2

Frequencies (harmonic, cm-1): 29, 44, 58, 71, 88, 104, 152, 169, 184, 199, 207, 273, 284, 302, 328, 337, 375, 403, 450, 460, 508, 514, 592, 634, 661, 670, 684, 740, 771, 778, 797, 859, 867, 963, 972, 982, 995, 1038, 1098, 1107, 1133, 1158, 1173, 1179, 1188, 1231, 1250, 1289, 1297, 1348, 1350, 1363, 1406, 1409, 1457, 1458, 1468, 1484, 1500, 1506, 1522, 1547, 1621, 3029, 3055, 3063, 3120, 3132, 3158, 3166, 3168, 3181, 3274, 3646, 3689
Zero-point energy: 543 kJ/mol
Entropy at 298.15 K (vibrations below 60 cm^-1 counted as 60): 533.6 J/(mol K)
Rotational constants (GHz): 0.999, 0.286, 0.268

## CN(c1ncccc1F)c1nc2c(n1/C=N/O)CCCCN2, C14H17FN6O

Frequencies (harmonic, cm-1): 21, 34, 39, 42, 74, 104, 118, 130, 148, 165, 192, 208, 219, 255, 281, 296, 315, 325, 344, 353, 370, 374, 395, 415, 448, 460, 490, 509, 556, 562, 583, 619, 637, 667, 716, 723, 745, 769, 780, 803, 815, 820, 851, 888, 914, 940, 955, 966, 968, 980, 998, 1028, 1076, 1080, 1104, 1111, 1126, 1138, 1152, 1154, 1187, 1203, 1227, 1236, 1268, 1293, 1296, 1297, 1304, 1322, 1337, 1358, 1377, 1388, 1394, 1401, 1425, 1446, 1456, 1478, 1483, 1487, 1488, 1490, 1495, 1501, 1503, 1521, 1531, 1584, 1623, 1656, 1666, 1713, 2967, 3000, 3026, 3030, 3043, 3074, 3080, 3088, 3123, 3137, 3159, 3171, 3185, 3208, 3222, 3577, 3850
Zero-point energy: 824 kJ/mol
Entropy at 298.15 K (vibrations below 60 cm^-1 counted as 60): 601.0 J/(mol K)
Rotational constants (GHz): 0.423, 0.202, 0.161